# Calculated bond strengths (gas phase, 298.15 K, from a machine-learned potential, ±2 kJ/mol)

## C=COCC(=C)C1CO1

bond	radicals formed	bond dissociation enthalpy (kJ/mol)
C-O	vinyl radical ([CH]=C) + C=C(C[O])C1CO1	422.8
C-O	C=C[O] + [CH2]C(=C)C1CO1	214.1
C-C	[CH2]OC=C + C=[C]C1CO1	409.0
C-C	C=[C]COC=C + [CH]1CO1	445.9
C-H	[CH]=COCC(=C)C1CO1 + hydrogen atom ([H])	470.9
C-H	C=[C]OCC(=C)C1CO1 + hydrogen atom ([H])	461.6
C-H	C=CO[CH]C(=C)C1CO1 + hydrogen atom ([H])	349.8
C-H	[CH]=C(COC=C)C1CO1 + hydrogen atom ([H])	471.4
C-H	C=COCC(=C)[C]1CO1 + hydrogen atom ([H])	396.6
C-H	C=COCC(=C)C1[CH]O1 + hydrogen atom ([H])	436.2

## C=COCC(=C)CC

bond	radicals formed	bond dissociation enthalpy (kJ/mol)
C-O	vinyl radical ([CH]=C) + C=C(CC)C[O]	421.9
C-O	C=C[O] + [CH2]C(=C)CC	217.9
C-C	[CH2]OC=C + C=[C]CC	405.0
C-C	C=[C]COC=C + ethyl radical ([CH2]C)	417.7
C-C	[CH2]C(=C)COC=C + methyl radical ([CH3])	321.6
C-H	[CH]=COCC(=C)CC + hydrogen atom ([H])	472.1
C-H	C=[C]OCC(=C)CC + hydrogen atom ([H])	458.8
C-H	C=CO[CH]C(=C)CC + hydrogen atom ([H])	352.9
C-H	[CH]=C(CC)COC=C + hydrogen atom ([H])	469.1
C-H	C=COCC(=C)[CH]C + hydrogen atom ([H])	362.6
C-H	[CH2]CC(=C)COC=C + hydrogen atom ([H])	424.9